Calculated reaction enthalpies from bond strengths (gas phase, 298.15 K, bond dissociation enthalpies in kJ/mol, from a machine-learned potential, ±1.9 kJ/mol)

CC(C)(Cl)CCN + F -> CC(C)(F)Cl + CCN
Broken: C-C in CC(C)(Cl)CCN 362.6, F-H in F 570.3
Formed: C-F in CC(C)(F)Cl 475.5, C-H in CCN 425.7
ΔH = 932.9 - 901.2 = 31.7 kJ/mol